**Electron affinities of radicals (calculated, gas phase, 298.15 K, ±2 kJ/mol)**

radical: anion | electron affinity (kJ/mol)
- [CH2]C(=O)OCOC(=O)c1cccc(S(C)(=O)=O)c1: [CH2-]C(=O)OCOC(=O)c1cccc(S(C)(=O)=O)c1 | 249
- [CH2]S(=O)(=O)c1cccc(C(=O)OCOC(C)=O)c1: [CH2-]S(=O)(=O)c1cccc(C(=O)OCOC(C)=O)c1 | 248
- C=Cc1cc([O])cc(N)n1: C=Cc1cc([O-])cc(N)n1 | 287
- C=Cc1cc(O)cc([NH])n1: C=Cc1cc(O)cc([NH-])n1 | 208